Bond dissociation enthalpies, calculated (gas phase, 298.15 K, some bonds left out, machine-learned potential, ±0.6 kcal/mol):

CC(=O)Oc1cc2cccc(C)c2[nH]1:

bond,radicals formed,bond dissociation enthalpy (kcal/mol)
N-H,CC(=O)OC1=Cc2cccc(C)c2[N]1 + [H] (hydrogen atom),88.7
C-H,[CH2]c1cccc2cc(OC(C)=O)[nH]c12 + [H] (hydrogen atom),89.0
C-H,[CH2]C(=O)Oc1cc2cccc(C)c2[nH]1 + [H] (hydrogen atom),97.9
C-C,CC(=O)Oc1cc2ccc[c]c2[nH]1 + [CH3] (methyl radical),105.0
C-O,CC([O])=O + Cc1cccc2c[c][nH]c12,106.4
C-H,CC(=O)Oc1cc2c[c]cc(C)c2[nH]1 + [H] (hydrogen atom),112.8
C-H,CC(=O)Oc1cc2cc[c]c(C)c2[nH]1 + [H] (hydrogen atom),113.1
C-H,CC(=O)Oc1cc2[c]ccc(C)c2[nH]1 + [H] (hydrogen atom),113.3
C-H,CC(=O)Oc1[c]c2cccc(C)c2[nH]1 + [H] (hydrogen atom),121.1

CC(=O)Oc1cc2cccc(C=O)c2[nH]1:

bond,radicals formed,bond dissociation enthalpy (kcal/mol)
C-O,C[C]=O (acetyl radical) + [O]c1cc2cccc(C=O)c2[nH]1,60.2
C-H,CC(=O)Oc1cc2cccc([C]=O)c2[nH]1 + [H] (hydrogen atom),92.3
N-H,CC(=O)OC1=Cc2cccc(C=O)c2[N]1 + [H] (hydrogen atom),94.0
C-C,[CH3] (methyl radical) + O=[C]Oc1cc2cccc(C=O)c2[nH]1,94.9
C-H,[CH2]C(=O)Oc1cc2cccc(C=O)c2[nH]1 + [H] (hydrogen atom),98.0
C-C,CC(=O)Oc1cc2ccc[c]c2[nH]1 + [CH]=O (formyl radical),104.6
C-O,CC([O])=O + O=Cc1cccc2c[c][nH]c12,105.6
C-H,CC(=O)Oc1cc2[c]ccc(C=O)c2[nH]1 + [H] (hydrogen atom),113.2
C-H,CC(=O)Oc1cc2c[c]cc(C=O)c2[nH]1 + [H] (hydrogen atom),113.4
C-H,CC(=O)Oc1cc2cc[c]c(C=O)c2[nH]1 + [H] (hydrogen atom),113.8
C-H,CC(=O)Oc1[c]c2cccc(C=O)c2[nH]1 + [H] (hydrogen atom),120.8

CC(=O)Oc1cc2cccc(CN)c2[nH]1:

bond,radicals formed,bond dissociation enthalpy (kcal/mol)
C-O,C[C]=O (acetyl radical) + NCc1cccc2cc([O])[nH]c12,58.6
C-N,[CH2]c1cccc2cc(OC(C)=O)[nH]c12 + [NH2] (amino radical),74.9
C-H,CC(=O)Oc1cc2cccc([CH]N)c2[nH]1 + [H] (hydrogen atom),83.4
N-H,CC(=O)OC1=Cc2cccc(CN)c2[N]1 + [H] (hydrogen atom),90.2
C-C,[CH3] (methyl radical) + NCc1cccc2cc(O[C]=O)[nH]c12,94.3
C-H,[CH2]C(=O)Oc1cc2cccc(CN)c2[nH]1 + [H] (hydrogen atom),98.0
C-C,CC(=O)Oc1cc2ccc[c]c2[nH]1 + [CH2]N,99.3
N-H,CC(=O)Oc1cc2cccc(C[NH])c2[nH]1 + [H] (hydrogen atom),101.0
C-O,CC([O])=O + NCc1cccc2c[c][nH]c12,105.5
C-H,CC(=O)Oc1cc2c[c]cc(CN)c2[nH]1 + [H] (hydrogen atom),112.9
C-H,CC(=O)Oc1cc2cc[c]c(CN)c2[nH]1 + [H] (hydrogen atom),113.0
C-H,CC(=O)Oc1cc2[c]ccc(CN)c2[nH]1 + [H] (hydrogen atom),113.2
C-H,CC(=O)Oc1[c]c2cccc(CN)c2[nH]1 + [H] (hydrogen atom),120.8

CC(=O)Oc1cc2cccc(CO)c2[nH]1:

bond,radicals formed,bond dissociation enthalpy (kcal/mol)
C-O,C[C]=O (acetyl radical) + [O]c1cc2cccc(CO)c2[nH]1,59.0
C-O,[CH2]c1cccc2cc(OC(C)=O)[nH]c12 + [OH] (hydroxyl radical),82.3
C-H,CC(=O)Oc1cc2cccc([CH]O)c2[nH]1 + [H] (hydrogen atom),83.5
N-H,CC(=O)OC1=Cc2cccc(CO)c2[N]1 + [H] (hydrogen atom),91.9
C-C,[CH3] (methyl radical) + O=[C]Oc1cc2cccc(CO)c2[nH]1,94.7
C-H,[CH2]C(=O)Oc1cc2cccc(CO)c2[nH]1 + [H] (hydrogen atom),98.1
C-C,CC(=O)Oc1cc2ccc[c]c2[nH]1 + [CH2]O,102.5
O-H,CC(=O)Oc1cc2cccc(C[O])c2[nH]1 + [H] (hydrogen atom),105.6
C-O,CC([O])=O + OCc1cccc2c[c][nH]c12,105.7
C-H,CC(=O)Oc1cc2c[c]cc(CO)c2[nH]1 + [H] (hydrogen atom),113.0
C-H,CC(=O)Oc1cc2cc[c]c(CO)c2[nH]1 + [H] (hydrogen atom),113.2
C-H,CC(=O)Oc1cc2[c]ccc(CO)c2[nH]1 + [H] (hydrogen atom),113.2
C-H,CC(=O)Oc1[c]c2cccc(CO)c2[nH]1 + [H] (hydrogen atom),121.0

CC(=O)Oc1cc2cccc(Cl)c2[nH]1:

bond,radicals formed,bond dissociation enthalpy (kcal/mol)
C-O,C[C]=O (acetyl radical) + [O]c1cc2cccc(Cl)c2[nH]1,59.5
N-H,CC(=O)OC1=Cc2cccc(Cl)c2[N]1 + [H] (hydrogen atom),91.3
C-C,[CH3] (methyl radical) + O=[C]Oc1cc2cccc(Cl)c2[nH]1,95.5
C-H,[CH2]C(=O)Oc1cc2cccc(Cl)c2[nH]1 + [H] (hydrogen atom),98.1
C-Cl,CC(=O)Oc1cc2ccc[c]c2[nH]1 + [Cl] (chlorine atom),98.6
C-O,CC([O])=O + Clc1cccc2c[c][nH]c12,106.3
C-H,CC(=O)Oc1cc2c[c]cc(Cl)c2[nH]1 + [H] (hydrogen atom),113.1
C-H,CC(=O)Oc1cc2[c]ccc(Cl)c2[nH]1 + [H] (hydrogen atom),113.8
C-H,CC(=O)Oc1cc2cc[c]c(Cl)c2[nH]1 + [H] (hydrogen atom),114.8
C-H,CC(=O)Oc1[c]c2cccc(Cl)c2[nH]1 + [H] (hydrogen atom),121.4

CC(=O)Oc1cc2cccc(O)c2[nH]1:

bond,radicals formed,bond dissociation enthalpy (kcal/mol)
C-O,C[C]=O (acetyl radical) + [O]c1cc2cccc(O)c2[nH]1,59.2
O-H,CC(=O)Oc1cc2cccc([O])c2[nH]1 + [H] (hydrogen atom),80.7
N-H,CC(=O)OC1=Cc2cccc(O)c2[N]1 + [H] (hydrogen atom),85.1
C-C,[CH3] (methyl radical) + O=[C]Oc1cc2cccc(O)c2[nH]1,95.1
C-H,[CH2]C(=O)Oc1cc2cccc(O)c2[nH]1 + [H] (hydrogen atom),98.0
C-O,CC([O])=O + Oc1cccc2c[c][nH]c12,106.1
C-O,CC(=O)Oc1cc2ccc[c]c2[nH]1 + [OH] (hydroxyl radical),111.9
C-H,CC(=O)Oc1cc2c[c]cc(O)c2[nH]1 + [H] (hydrogen atom),112.9
C-H,CC(=O)Oc1cc2cc[c]c(O)c2[nH]1 + [H] (hydrogen atom),113.9
C-H,CC(=O)Oc1cc2[c]ccc(O)c2[nH]1 + [H] (hydrogen atom),114.1
C-H,CC(=O)Oc1[c]c2cccc(O)c2[nH]1 + [H] (hydrogen atom),121.4

CC(=O)Oc1cc2cccc(OC(C)=O)c2[nH]1:

bond,radicals formed,bond dissociation enthalpy (kcal/mol)
C-O,C[C]=O (acetyl radical) + CC(=O)Oc1cccc2cc([O])[nH]c12,59.3
C-O,CC(=O)Oc1cc2cccc([O])c2[nH]1 + C[C]=O (acetyl radical),69.7
N-H,CC(=O)OC1=Cc2cccc(OC(C)=O)c2[N]1 + [H] (hydrogen atom),89.7
C-C,CC(=O)Oc1cc2cccc(O[C]=O)c2[nH]1 + [CH3] (methyl radical),93.7
C-C,[CH3] (methyl radical) + CC(=O)Oc1cccc2cc(O[C]=O)[nH]c12,95.9
C-H,[CH2]C(=O)Oc1cc2cccc(OC(C)=O)c2[nH]1 + [H] (hydrogen atom),98.3
C-H,[CH2]C(=O)Oc1cccc2cc(OC(C)=O)[nH]c12 + [H] (hydrogen atom),98.4
C-O,CC(=O)Oc1cc2ccc[c]c2[nH]1 + CC([O])=O,100.9
C-O,CC([O])=O + CC(=O)Oc1cccc2c[c][nH]c12,105.6
C-H,CC(=O)Oc1cc2c[c]cc(OC(C)=O)c2[nH]1 + [H] (hydrogen atom),113.3
C-H,CC(=O)Oc1cc2[c]ccc(OC(C)=O)c2[nH]1 + [H] (hydrogen atom),113.8
C-H,CC(=O)Oc1cc2cc[c]c(OC(C)=O)c2[nH]1 + [H] (hydrogen atom),114.9
C-H,CC(=O)Oc1[c]c2cccc(OC(C)=O)c2[nH]1 + [H] (hydrogen atom),120.9

CC(=O)Oc1cc2cccc(S(C)(=O)=O)c2[nH]1:

bond,radicals formed,bond dissociation enthalpy (kcal/mol)
C-O,C[C]=O (acetyl radical) + CS(=O)(=O)c1cccc2cc([O])[nH]c12,60.3
C-S,CC(=O)Oc1cc2cccc([S](=O)=O)c2[nH]1 + [CH3] (methyl radical),72.2
C-S,CC(=O)Oc1cc2ccc[c]c2[nH]1 + C[S](=O)=O,87.4
N-H,CC(=O)OC1=Cc2cccc(S(C)(=O)=O)c2[N]1 + [H] (hydrogen atom),93.9
C-C,[CH3] (methyl radical) + CS(=O)(=O)c1cccc2cc(O[C]=O)[nH]c12,95.1
C-H,[CH2]C(=O)Oc1cc2cccc(S(C)(=O)=O)c2[nH]1 + [H] (hydrogen atom),98.0
C-H,[CH2]S(=O)(=O)c1cccc2cc(OC(C)=O)[nH]c12 + [H] (hydrogen atom),104.1
C-O,CC([O])=O + CS(=O)(=O)c1cccc2c[c][nH]c12,105.8
C-H,CC(=O)Oc1cc2[c]ccc(S(C)(=O)=O)c2[nH]1 + [H] (hydrogen atom),113.4
C-H,CC(=O)Oc1cc2c[c]cc(S(C)(=O)=O)c2[nH]1 + [H] (hydrogen atom),113.5
C-H,CC(=O)Oc1cc2cc[c]c(S(C)(=O)=O)c2[nH]1 + [H] (hydrogen atom),114.8
C-H,CC(=O)Oc1[c]c2cccc(S(C)(=O)=O)c2[nH]1 + [H] (hydrogen atom),120.8